Reaction enthalpies from bond strengths (calculated, isolated molecules, 298.15 K, bond dissociation enthalpies in kJ/mol, ±1.9 kJ/mol):

O=[N+]([O-])CC(O)O + hydrogen bromide (Br) → OC(O)Br + nitromethane (C[N+](=O)[O-])
Broken: C-C in O=[N+]([O-])CC(O)O 382, Br-H in hydrogen bromide (Br) 365
Formed: C-Br in OC(O)Br 295, C-H in nitromethane (C[N+](=O)[O-]) 423
ΔH = 747 - 718 = 29 kJ/mol